Acidities of C#Cc1ccc(C=O)cc1F (computed, isolated molecules, 298.15 K, ±0.02 eV):

ion formed: atom, deprotonation enthalpy (eV)
- [C-]#Cc1ccc(C=O)cc1F: C, 15.605